**Conformers, calculated (isolated molecules, atoms numbered as in the SMILES, hydrogens last, machine-learned potential, ±0.4 kJ/mol)**

O=C(O)CCC(O)O:

| conformer | shape | ΔE (kJ/mol) |
| --- | --- | --- |
| 1 | O1-C2-O3-H9 1°; O1-C2-C4-C5 -6°; C2-C4-C5-C6 -81°; C4-C5-C6-O7 175°; C5-C6-O7-H15 -176°; hydrogen bond O8-H···O1 2.15 Å | 0.00 |
| 2 | O1-C2-O3-H9 0°; O1-C2-C4-C5 -3°; C2-C4-C5-C6 -67°; C4-C5-C6-O7 -56°; C5-C6-O7-H15 178° | 4.63 |
| 3 | O1-C2-O3-H9 0°; O1-C2-C4-C5 -2°; C2-C4-C5-C6 -178°; C4-C5-C6-O7 -61°; C5-C6-O7-H15 -179° | 5.84 |
| 4 | O1-C2-O3-H9 0°; O1-C2-C4-C5 -5°; C2-C4-C5-C6 180°; C4-C5-C6-O7 -60°; C5-C6-O7-H15 -62° | 7.50 |
| 5 | O1-C2-O3-H9 0°; O1-C2-C4-C5 6°; C2-C4-C5-C6 -176°; C4-C5-C6-O7 61°; C5-C6-O7-H15 178° | 9.42 |

C=C[C@@H](N/C=C\C)NC(C)=O:

| conformer | shape | ΔE (kJ/mol) |
| --- | --- | --- |
| 1 | C1-C2-C3-N4 -145°; C2-C3-N4-C5 66°; C3-N4-C5-C6 136°; C2-C3-N8-C9 173°; C3-N8-C9-C10 172° | 0.00 |
| 2 | C1-C2-C3-N4 14°; C2-C3-N4-C5 74°; C3-N4-C5-C6 134°; C2-C3-N8-C9 172°; C3-N8-C9-C10 171° | 0.82 |
| 3 | C1-C2-C3-N4 -138°; C2-C3-N4-C5 -175°; C3-N4-C5-C6 -147°; C2-C3-N8-C9 138°; C3-N8-C9-C10 176° | 4.94 |
| 4 | C1-C2-C3-N4 133°; C2-C3-N4-C5 -163°; C3-N4-C5-C6 154°; C2-C3-N8-C9 86°; C3-N8-C9-C10 -174° | 10.16 |